Geometry, calculated (isolated molecules, Å, at the energy minimum)

30
C10H15N3O2
H 0.3341 1.7480 -0.6930
H 1.2756 0.2102 -4.5707
C 0.8779 -1.4553 -1.2333
H -2.0437 2.5366 4.5257
H -2.8007 2.1615 1.5417
C 0.7117 -0.0951 -1.4012
H -0.9205 0.6176 3.3841
C -1.1811 1.5163 2.8228
C 1.7203 -4.1922 -3.4580
H 0.8683 1.9674 2.3198
H 0.7670 -1.9423 -0.2813
O 0.2157 -0.5983 1.4147
O 1.3793 -3.4769 -2.2689
N 1.3506 -1.5925 -3.5844
C 0.1840 0.5229 0.9502
H -1.5081 3.6147 3.2391
N 0.3930 0.7928 -0.3816
N 0.8502 0.5166 -2.5941
H 0.9365 -4.0912 -4.2043
H -3.3036 1.0949 2.8515
H -0.3069 2.6143 1.1804
H 1.8212 -5.2254 -3.1456
C -2.5146 1.2829 2.1242
C 1.2060 -2.1597 -2.3948
H -2.4688 0.4257 1.4527
H 2.6545 -3.8227 -3.8728
C -0.0694 1.7477 1.8028
C -1.2661 2.6973 3.7796
C 1.1600 -0.2696 -3.6078
H -0.3226 2.8538 4.3024

Structure: COc1cc(NC(=O)CC(C)C)ncn1

22
C8H11ClO2
H 1.6000 0.8566 -2.2750
C -1.7195 -0.1808 0.0543
H 0.5457 -1.5175 1.1434
H -0.5716 1.6189 -1.5449
O -3.4247 -1.5458 0.9417
H -2.2997 0.0838 -0.8329
C 1.5540 1.3360 -1.2918
C 0.6713 -0.4655 0.9067
C 2.5006 0.6405 -0.3607
H 2.8330 -0.5999 1.3015
C 0.1255 1.3107 -0.7644
H -3.6360 -2.4603 1.1674
H -0.0037 -0.8107 -1.0428
C 2.1055 -0.1492 0.6399
H 3.5610 0.7955 -0.5175
H 0.0228 2.0192 0.0610
Cl 0.1733 0.3835 2.4373
H 1.8858 2.3645 -1.4426
H -2.0086 0.5229 0.8340
C -2.1640 -1.5554 0.4666
O -1.5147 -2.5660 0.3781
C -0.2362 -0.0812 -0.2593

Structure: O=C(O)C[C@H]1CCC=C[C@H]1Cl